# Enthalpies of homolysis of COC(=O)C(Br)CCN (computed, gas phase, 298.15 K, machine-learned potential, ±2 kJ/mol)

| bond | radicals formed | enthalpy of homolysis (kJ/mol) |
| --- | --- | --- |
| C-O | [CH3] + NCCC(Br)C([O])=O | 371.8 |
| C-O | C[O] + NCCC(Br)[C]=O | 413.7 |
| C-C | CO[C]=O + NCC[CH]Br | 375.2 |
| C-Br | COC(=O)[CH]CCN + [Br] | 261.8 |
| C-C | COC(=O)[CH]Br + [CH2]CN | 357.1 |
| C-C | [CH2]C(Br)C(=O)OC + [CH2]N | 339.6 |
| C-N | [CH2]CC(Br)C(=O)OC + [NH2] | 360.9 |
| C-H | [CH2]OC(=O)C(Br)CCN + [H] | 416.4 |
| C-H | COC(=O)[C](Br)CCN + [H] | 384.2 |
| C-H | COC(=O)C(Br)[CH]CN + [H] | 403.9 |
| C-H | COC(=O)C(Br)C[CH]N + [H] | 382.7 |
| N-H | COC(=O)C(Br)CC[NH] + [H] | 417.2 |